## Binding of pairs of molecules, calculated (gas phase, best geometry found, against the relaxed molecules far apart, machine-learned potential, ±0.1 kcal/mol)

pair,energy gained on contact (kcal/mol)
FC/C=C/CCl with CN,4.1
O=C(F)CCl with CC=O,5.5
CC(=O)O with CCl,6.0
CNC(C)=O with FC(F)F,6.0
O=C1NC[C@@H]1S with CO,9.6
c1cc[nH+]cc1 with N#Cc1ccccc1,23.6